Bonds broken and formed (computed, gas phase, 298.15 K, bond dissociation enthalpies in kJ/mol, ±2 kJ/mol):

CC(=O)Cc1cccnc1Cl + C (methane) → Cc1cccnc1Cl + CC(C)=O (acetone): ΔH 6.0 kJ/mol
  broken: C-C in CC(=O)Cc1cccnc1Cl 415.2, C-H in C (methane) 438.0
  formed: C-C in Cc1cccnc1Cl 444.0, C-H in CC(C)=O (acetone) 403.2

CC(=O)Nc1cccnc1 (3-acetamidopyridine) + ClCl (chlorine) → Cl (hydrogen chloride) + O=C(CCl)Nc1cccnc1: ΔH -111.9 kJ/mol
  broken: H-C in CC(=O)Nc1cccnc1 (3-acetamidopyridine) 410.0, Cl-Cl in ClCl (chlorine) 242.0
  formed: H-Cl in Cl (hydrogen chloride) 431.1, C-Cl in O=C(CCl)Nc1cccnc1 332.8

CC(=O)Nc1cccnc1-c1ccc(Cl)cc1 + Br (hydrogen bromide) → CBr (bromomethane) + O=CNc1cccnc1-c1ccc(Cl)cc1: ΔH 47.5 kJ/mol
  broken: C-C in CC(=O)Nc1cccnc1-c1ccc(Cl)cc1 370.8, Br-H in Br (hydrogen bromide) 364.7
  formed: C-Br in CBr (bromomethane) 293.5, C-H in O=CNc1cccnc1-c1ccc(Cl)cc1 394.5